## Heats of reaction, calculated (gas phase, 298.15 K, from a machine-learned potential, ±0.03 eV)

reaction	type	reaction enthalpy (eV)	ΔG (eV)
CC(=O)C1CC2CCNCC21 + [H][H] ⇌ CC(=O)C1CCCCNCC1	opening of the four-membered ring with hydrogen	-1.028	-0.673
CC(=O)C1CC2CCNCC21 + ClCl ⇌ CC(=O)C1CC2CCNCC21Cl + Cl	chlorination of a saturated carbon	-1.468	-1.428
CC(=O)C1CC2CCNCC21 + C ⇌ CC1CC2CCNCC12 + CC=O	exchange of groups with methane	0.445	0.372
CC(=O)C1CC2CCNCC21 + C#N ⇌ CC(O)(C#N)C1CC2CCNCC21	addition of hydrogen cyanide to the carbonyl group	-0.543	0.010
CC(=O)C1CC2CCNCC21 + NO ⇌ CC(=NO)C1CC2CCNCC21 + O	oxime formation	-0.459	-0.390
CC(=O)C1CC2CCNCC21 + [H][H] ⇌ CC(O)C1CC2CCNCC21	hydrogenation of the C=O bond	-0.548	-0.147
CC(=O)C1CC2CCNCC21 + CN ⇌ CN=C(C)C1CC2CCNCC21 + O	imine formation with methylamine	0.035	0.093
CC(=O)C1CC2CCNCC21 + [H][H] ⇌ CC(=O)C(C)C1CCCNC1	opening of the four-membered ring with hydrogen	-1.391	-1.062